Bond strengths, calculated (gas phase, 298.15 K, machine-learned potential, ±0.5 kcal/mol)

**CC(=O)NC#[N+][O-]**

bond	radicals formed	bond dissociation enthalpy (kcal/mol)
C-C	methyl radical, [CH3] + O=[C]NC#[N+][O-]	90.9
C-N	acetyl radical, C[C]=O + [NH]C#[N+][O-]	69.6
C-N	CC([NH])=O + [C]#[N+][O-]	91.2
C-H	[CH2]C(=O)NC#[N+][O-] + hydrogen atom, [H]	98.8
N-H	CC(=O)[N]C#[N+][O-] + hydrogen atom, [H]	86.4

**O=C1CC(Br)CN1[N+](=O)[O-]**

bond	radicals formed	bond dissociation enthalpy (kcal/mol)
C-Br	O=C1C[CH]CN1[N+](=O)[O-] + bromine atom, [Br]	67.3
C-H	O=C1[CH]C(Br)CN1[N+](=O)[O-] + hydrogen atom, [H]	93.7
C-H	O=C1C[C](Br)CN1[N+](=O)[O-] + hydrogen atom, [H]	97.4
C-H	O=C1CC(Br)[CH]N1[N+](=O)[O-] + hydrogen atom, [H]	92.3
N-N	O=C1CC(Br)C[N]1 + O=[N+][O-]	45.5

**CC(=O)C=CN(C)Cc1ccccc1**

bond	radicals formed	bond dissociation enthalpy (kcal/mol)
C-C	methyl radical, [CH3] + CN(C=C[C]=O)Cc1ccccc1	82.6
C-C	acetyl radical, C[C]=O + [CH]=CN(C)Cc1ccccc1	102.9
C-N	[CH]=CC(C)=O + C[N]Cc1ccccc1	101.6
C-N	CC(=O)C=C[N]Cc1ccccc1 + methyl radical, [CH3]	72.8
C-N	C[N]C=CC(C)=O + benzyl radical, [CH2]c1ccccc1	60.6
C-C	[CH2]N(C)C=CC(C)=O + phenyl radical, [c]1ccccc1	93.8
C-H	[CH2]C(=O)C=CN(C)Cc1ccccc1 + hydrogen atom, [H]	96.2
C-H	CC(=O)[C]=CN(C)Cc1ccccc1 + hydrogen atom, [H]	112.9
C-H	CC(=O)C=[C]N(C)Cc1ccccc1 + hydrogen atom, [H]	106.4
C-H	[CH2]N(C=CC(C)=O)Cc1ccccc1 + hydrogen atom, [H]	92.0
C-H	CC(=O)C=CN(C)[CH]c1ccccc1 + hydrogen atom, [H]	84.1
C-H	CC(=O)C=CN(C)Cc1[c]cccc1 + hydrogen atom, [H]	112.7
C-H	CC(=O)C=CN(C)Cc1c[c]ccc1 + hydrogen atom, [H]	112.7
C-H	CC(=O)C=CN(C)Cc1cc[c]cc1 + hydrogen atom, [H]	113.0

**CC(CO)c1c[nH]cn1**

bond	radicals formed	bond dissociation enthalpy (kcal/mol)
C-C	methyl radical, [CH3] + OC[CH]c1c[nH]cn1	79.8
C-C	C[CH]c1c[nH]cn1 + [CH2]O	77.9
C-O	[CH2]C(C)c1c[nH]cn1 + hydroxyl radical, [OH]	97.4
C-C	C[CH]CO + [c]1c[nH]cn1	110.8
C-H	[CH2]C(CO)c1c[nH]cn1 + hydrogen atom, [H]	101.4
C-H	C[C](CO)c1c[nH]cn1 + hydrogen atom, [H]	88.6
C-H	CC([CH]O)c1c[nH]cn1 + hydrogen atom, [H]	94.4
O-H	CC(C[O])c1c[nH]cn1 + hydrogen atom, [H]	106.7
C-H	CC(CO)c1[c][nH]cn1 + hydrogen atom, [H]	120.8
N-H	CC(CO)C1=C[N]C=N1 + hydrogen atom, [H]	94.1
C-H	CC(CO)c1c[nH][c]n1 + hydrogen atom, [H]	117.3

**Fc1cccc2cc(C(F)(F)F)[nH]c12**

bond	radicals formed	bond dissociation enthalpy (kcal/mol)
C-F	fluorine atom, [F] + FC(F)(F)c1cc2ccc[c]c2[nH]1	125.9
C-C	Fc1cccc2c[c][nH]c12 + F[C](F)F	115.7
C-F	F[C](F)c1cc2cccc(F)c2[nH]1 + fluorine atom, [F]	118.3
C-H	Fc1[c]ccc2cc(C(F)(F)F)[nH]c12 + hydrogen atom, [H]	115.6
C-H	Fc1c[c]cc2cc(C(F)(F)F)[nH]c12 + hydrogen atom, [H]	113.6
C-H	Fc1cc[c]c2cc(C(F)(F)F)[nH]c12 + hydrogen atom, [H]	114.4
C-H	Fc1cccc2[c]c(C(F)(F)F)[nH]c12 + hydrogen atom, [H]	121.2
N-H	Fc1cccc2c1[N]C(C(F)(F)F)=C2 + hydrogen atom, [H]	94.1

**O=C1CCCCC1CO**

bond	radicals formed	bond dissociation enthalpy (kcal/mol)
C-C	O=C1[CH]CCCC1 + [CH2]O	80.6
C-O	[CH2]C1CCCCC1=O + hydroxyl radical, [OH]	96.8
C-H	O=C1[CH]CCCC1CO + hydrogen atom, [H]	91.7
C-H	O=C1C[CH]CCC1CO + hydrogen atom, [H]	98.8
C-H	O=C1CC[CH]CC1CO + hydrogen atom, [H]	99.5
C-H	O=C1CCC[CH]C1CO + hydrogen atom, [H]	99.0
C-H	O=C1CCCC[C]1CO + hydrogen atom, [H]	90.3
C-H	O=C1CCCCC1[CH]O + hydrogen atom, [H]	95.6
O-H	[O]CC1CCCCC1=O + hydrogen atom, [H]	107.1

**CCc1cc2ccc(SC)cc2o1**

bond	radicals formed	bond dissociation enthalpy (kcal/mol)
C-C	methyl radical, [CH3] + [CH2]c1cc2ccc(SC)cc2o1	73.7
C-C	ethyl radical, [CH2]C + CSc1ccc2c[c]oc2c1	112.3
C-S	CCc1cc2cc[c]cc2o1 + C[S]	86.3
C-S	CCc1cc2ccc([S])cc2o1 + methyl radical, [CH3]	65.1
C-H	[CH2]Cc1cc2ccc(SC)cc2o1 + hydrogen atom, [H]	102.7
C-H	C[CH]c1cc2ccc(SC)cc2o1 + hydrogen atom, [H]	83.8
C-H	CCc1[c]c2ccc(SC)cc2o1 + hydrogen atom, [H]	120.0
C-H	CCc1cc2[c]cc(SC)cc2o1 + hydrogen atom, [H]	113.3
C-H	CCc1cc2c[c]c(SC)cc2o1 + hydrogen atom, [H]	113.0
C-H	[CH2]Sc1ccc2cc(CC)oc2c1 + hydrogen atom, [H]	93.6
C-H	CCc1cc2ccc(SC)[c]c2o1 + hydrogen atom, [H]	114.5

**C=Cc1cc(C(C)(C)C)ccn1**

bond	radicals formed	bond dissociation enthalpy (kcal/mol)
C-C	vinyl radical, [CH]=C + CC(C)(C)c1c[c]ncc1	112.3
C-C	C=Cc1c[c]ccn1 + tert-butyl radical, C[C](C)C	98.8
C-C	C=Cc1cc([C](C)C)ccn1 + methyl radical, [CH3]	76.2
C-H	[CH]=Cc1cc(C(C)(C)C)ccn1 + hydrogen atom, [H]	111.3
C-H	C=[C]c1cc(C(C)(C)C)ccn1 + hydrogen atom, [H]	110.4
C-H	C=Cc1[c]c(C(C)(C)C)ccn1 + hydrogen atom, [H]	111.8
C-H	[CH2]C(C)(C)c1ccnc(C=C)c1 + hydrogen atom, [H]	102.2
C-H	C=Cc1cc(C(C)(C)C)[c]cn1 + hydrogen atom, [H]	112.5
C-H	C=Cc1cc(C(C)(C)C)c[c]n1 + hydrogen atom, [H]	106.6